Reaction enthalpies from bond strengths, calculated (isolated molecules, 298.15 K, bond dissociation enthalpies in kcal/mol, ±0.5 kcal/mol)

CC(=O)NN1CCN(Cl)CC1 + methane (C) -> chloromethane (CCl) + CC(=O)NN1CCNCC1; broken Cl-N in CC(=O)NN1CCN(Cl)CC1 59.2, C-H in methane (C) 104.7; formed Cl-C in chloromethane (CCl) 83.6, N-H in CC(=O)NN1CCNCC1 95.7; ΔH 163.9 - 179.3 = -15.4 kcal/mol